# Reaction enthalpies from bond strengths (computed, gas phase, 298.15 K, bond dissociation enthalpies in kcal/mol, ±0.6 kcal/mol)

COc1ccc(-c2cc(N)n[nH]2)cc1 + [H][H] (hydrogen) -> Nc1cc[nH]n1 + COc1ccccc1 (anisole)
Broken: C-C in COc1ccc(-c2cc(N)n[nH]2)cc1 126.4, H-H in [H][H] (hydrogen) 104.1
Formed: C-H in Nc1cc[nH]n1 119.0, C-H in COc1ccccc1 (anisole) 113.7
ΔH = 230.5 - 232.7 = -2.2 kcal/mol